## Calculated conformers (gas phase, atoms numbered as in the SMILES, hydrogens last, from a machine-learned potential, ±0.1 kcal/mol)

### OCC[C@@H]1CO[C@@H](C#C[C@H](Sc2nnsn2)C(O)(F)F)C1

{"conformer": "1", "shape": "H22-O1-C2-C3 107°; O1-C2-C3-C4 -70°; C2-C3-C4-C5 -72°; C9-C10-S11-C12 65°; C10-S11-C12-N13 -153°; hydrogen bond O1-H···N14 2.22 Å", "delta_e_kcal_per_mol": 0.00}
{"conformer": "2", "shape": "H22-O1-C2-C3 73°; O1-C2-C3-C4 -71°; C2-C3-C4-C5 61°; C9-C10-S11-C12 147°; C10-S11-C12-N13 176°; hydrogen bond O1-H···O6 1.92 Å", "delta_e_kcal_per_mol": 0.34}
{"conformer": "3", "shape": "H22-O1-C2-C3 178°; O1-C2-C3-C4 175°; C2-C3-C4-C5 -179°; C9-C10-S11-C12 65°; C10-S11-C12-N13 25°", "delta_e_kcal_per_mol": 1.60}
{"conformer": "4", "shape": "H22-O1-C2-C3 64°; O1-C2-C3-C4 175°; C2-C3-C4-C5 -179°; C9-C10-S11-C12 63°; C10-S11-C12-N13 21°", "delta_e_kcal_per_mol": 1.68}
{"conformer": "5", "shape": "H22-O1-C2-C3 -179°; O1-C2-C3-C4 -66°; C2-C3-C4-C5 -170°; C9-C10-S11-C12 149°; C10-S11-C12-N13 -15°", "delta_e_kcal_per_mol": 2.19}

### OCC[C@@H]1CO[C@H](C#C[C@@H](Sc2nnsn2)C(O)(F)F)C1

{"conformer": "1", "shape": "H22-O1-C2-C3 179°; O1-C2-C3-C4 65°; C2-C3-C4-C5 -71°; C9-C10-S11-C12 -152°; C10-S11-C12-N13 23°", "delta_e_kcal_per_mol": 0.00}
{"conformer": "2", "shape": "H22-O1-C2-C3 67°; O1-C2-C3-C4 57°; C2-C3-C4-C5 177°; C9-C10-S11-C12 -148°; C10-S11-C12-N13 -174°", "delta_e_kcal_per_mol": 0.13}
{"conformer": "3", "shape": "H22-O1-C2-C3 69°; O1-C2-C3-C4 63°; C2-C3-C4-C5 -70°; C9-C10-S11-C12 -153°; C10-S11-C12-N13 17°", "delta_e_kcal_per_mol": 0.35}
{"conformer": "4", "shape": "H22-O1-C2-C3 174°; O1-C2-C3-C4 175°; C2-C3-C4-C5 54°; C9-C10-S11-C12 -151°; C10-S11-C12-N13 15°", "delta_e_kcal_per_mol": 0.46}
{"conformer": "5", "shape": "H22-O1-C2-C3 -179°; O1-C2-C3-C4 -177°; C2-C3-C4-C5 -65°; C9-C10-S11-C12 -153°; C10-S11-C12-N13 23°", "delta_e_kcal_per_mol": 0.65}